Reaction thermochemistry (calculated, gas phase, 298.15 K, ±0.6 kcal/mol)

{"reaction": "C#CCN1C=CCC1 + water, O = C#CCN1CCC(O)C1", "type": "addition of water to the C=C bond", "delta_h_kcal_per_mol": -8.0}
{"reaction": "C#CCN1C=CCC1 + hydrogen chloride, Cl = C#CCN1CCCC1Cl", "type": "addition of hydrogen chloride to the C=C bond", "delta_h_kcal_per_mol": -17.5}
{"reaction": "C#CCN1C=CCC1 + bromine, BrBr = C#CCN1CCC(Br)C1Br", "type": "addition of bromine to the C=C bond", "delta_h_kcal_per_mol": -31.9}
{"reaction": "C#CCN1C=CCC1 + chlorine, ClCl = C#CCN1C=CCC1Cl + hydrogen chloride, Cl", "type": "chlorination of a saturated carbon", "delta_h_kcal_per_mol": -31.9}
{"reaction": "C1=CN(C2CCC2)CC1 + hydrogen, [H][H] = CCC(C)N1C=CCC1", "type": "opening of the four-membered ring with hydrogen", "delta_h_kcal_per_mol": -33.9}
{"reaction": "C1=CN(C2CCC2)CC1 + bromine, BrBr = BrC1CCN(C2CCC2)C1Br", "type": "addition of bromine to the C=C bond", "delta_h_kcal_per_mol": -33.4}
{"reaction": "C1=CN(C2CCC2)CC1 + hydrogen chloride, Cl = ClC1CCN(C2CCC2)C1", "type": "addition of hydrogen chloride to the C=C bond", "delta_h_kcal_per_mol": -11.2}
{"reaction": "C1=CN(C2CCC2)CC1 + hydrogen bromide, Br = BrC1CCN(C2CCC2)C1", "type": "addition of hydrogen bromide to the C=C bond", "delta_h_kcal_per_mol": -13.1}
{"reaction": "C1=CN(C2CO2)CC1 + chlorine, ClCl = ClC1OC1N1C=CCC1 + hydrogen chloride, Cl", "type": "chlorination of a saturated carbon", "delta_h_kcal_per_mol": -31.0}
{"reaction": "C1=CN(C2CO2)CC1 + hydrogen, [H][H] = C1CCN(C2CO2)C1", "type": "hydrogenation of the C=C bond", "delta_h_kcal_per_mol": -24.8}
{"reaction": "C1=CN(C2CO2)CC1 + bromine, BrBr = BrC1CCN(C2CO2)C1Br", "type": "addition of bromine to the C=C bond", "delta_h_kcal_per_mol": -30.4}
{"reaction": "C1=CN(C2CO2)CC1 + hydrogen chloride, Cl = ClC1CCN(C2CO2)C1", "type": "addition of hydrogen chloride to the C=C bond", "delta_h_kcal_per_mol": -10.8}
{"reaction": "C1=CNCC1 + hydrogen chloride, Cl = ClC1CCNC1", "type": "addition of hydrogen chloride to the C=C bond", "delta_h_kcal_per_mol": -10.2}
{"reaction": "C1=CNCC1 + chlorine, ClCl = ClC1C=CNC1 + hydrogen chloride, Cl", "type": "chlorination of a saturated carbon", "delta_h_kcal_per_mol": -31.9}
{"reaction": "C1=CNCC1 + chlorine, ClCl = ClC1CC=CN1 + hydrogen chloride, Cl", "type": "chlorination of a saturated carbon", "delta_h_kcal_per_mol": -35.2}
{"reaction": "C1=CNCC1 + hydrogen chloride, Cl = ClC1CCCN1", "type": "addition of hydrogen chloride to the C=C bond", "delta_h_kcal_per_mol": -17.0}
{"reaction": "C=C(C)N1C=CCC1 + chlorine, ClCl = C=C(C)N1C=CCC1Cl + hydrogen chloride, Cl", "type": "chlorination of a saturated carbon", "delta_h_kcal_per_mol": -34.9}
{"reaction": "C=C(C)N1C=CCC1 + bromine, BrBr = CC(Br)(CBr)N1C=CCC1", "type": "addition of bromine to the C=C bond", "delta_h_kcal_per_mol": -30.6}
{"reaction": "C=C(C)N1C=CCC1 + water, O = C=C(C)N1CCC(O)C1", "type": "addition of water to the C=C bond", "delta_h_kcal_per_mol": -8.6}
{"reaction": "C=C(C)N1C=CCC1 + hydrogen chloride, Cl = CC(C)(Cl)N1C=CCC1", "type": "addition of hydrogen chloride to the C=C bond", "delta_h_kcal_per_mol": -17.9}
{"reaction": "CC(=O)N1C=CCC1 + water, O = CC(=O)N1CCC(O)C1", "type": "addition of water to the C=C bond", "delta_h_kcal_per_mol": -7.9}
{"reaction": "CC(=O)N1C=CCC1 + chlorine, ClCl = CC(=O)N1C=CCC1Cl + hydrogen chloride, Cl", "type": "chlorination of a saturated carbon", "delta_h_kcal_per_mol": -31.6}
{"reaction": "CC(=O)N1C=CCC1 + hydrogen chloride, Cl = CC(=O)N1CCC(Cl)C1", "type": "addition of hydrogen chloride to the C=C bond", "delta_h_kcal_per_mol": -12.3}
{"reaction": "CC(=O)N1C=CCC1 + hydrogen, [H][H] = CC(=O)N1CCCC1", "type": "hydrogenation of the C=C bond", "delta_h_kcal_per_mol": -26.0}
{"reaction": "CCN1C=CCC1 + hydrogen chloride, Cl = CCN1CCCC1Cl", "type": "addition of hydrogen chloride to the C=C bond", "delta_h_kcal_per_mol": -17.7}
{"reaction": "CCN1C=CCC1 + hydrogen, [H][H] = CCN1CCCC1", "type": "hydrogenation of the C=C bond", "delta_h_kcal_per_mol": -24.5}
{"reaction": "CCN1C=CCC1 + water, O = CCN1CCCC1O", "type": "addition of water to the C=C bond", "delta_h_kcal_per_mol": -11.5}
{"reaction": "CCN1C=CCC1 + chlorine, ClCl = ClCCN1C=CCC1 + hydrogen chloride, Cl", "type": "chlorination of a saturated carbon", "delta_h_kcal_per_mol": -27.4}
{"reaction": "CN1C=CCC1 + chlorine, ClCl = CN1C=CC(Cl)C1 + hydrogen chloride, Cl", "type": "chlorination of a saturated carbon", "delta_h_kcal_per_mol": -31.7}
{"reaction": "CN1C=CCC1 + water, O = CN1CCCC1O", "type": "addition of water to the C=C bond", "delta_h_kcal_per_mol": -11.8}
{"reaction": "CN1C=CCC1 + water, O = CN1CCC(O)C1", "type": "addition of water to the C=C bond", "delta_h_kcal_per_mol": -7.7}
{"reaction": "CN1C=CCC1 + hydrogen chloride, Cl = CN1CCC(Cl)C1", "type": "addition of hydrogen chloride to the C=C bond", "delta_h_kcal_per_mol": -11.1}
{"reaction": "COC(=O)N1C=CCC1 + chlorine, ClCl = COC(=O)N1C=CC(Cl)C1 + hydrogen chloride, Cl", "type": "chlorination of a saturated carbon", "delta_h_kcal_per_mol": -30.7}
{"reaction": "COC(=O)N1C=CCC1 + chlorine, ClCl = O=C(OCCl)N1C=CCC1 + hydrogen chloride, Cl", "type": "chlorination of a saturated carbon", "delta_h_kcal_per_mol": -28.9}
{"reaction": "COC(=O)N1C=CCC1 + water, O = COC(=O)N1CCC(O)C1", "type": "addition of water to the C=C bond", "delta_h_kcal_per_mol": -8.2}
{"reaction": "COC(=O)N1C=CCC1 + hydrogen bromide, Br = COC(=O)N1CCC(Br)C1", "type": "addition of hydrogen bromide to the C=C bond", "delta_h_kcal_per_mol": -14.6}
{"reaction": "COCN1C=CCC1 + hydrogen bromide, Br = COCN1CCC(Br)C1", "type": "addition of hydrogen bromide to the C=C bond", "delta_h_kcal_per_mol": -12.4}
{"reaction": "COCN1C=CCC1 + water, O = COCN1CCCC1O", "type": "addition of water to the C=C bond", "delta_h_kcal_per_mol": -13.4}
{"reaction": "COCN1C=CCC1 + bromine, BrBr = COCN1CCC(Br)C1Br", "type": "addition of bromine to the C=C bond", "delta_h_kcal_per_mol": -32.4}
{"reaction": "COCN1C=CCC1 + hydrogen chloride, Cl = COCN1CCCC1Cl", "type": "addition of hydrogen chloride to the C=C bond", "delta_h_kcal_per_mol": -17.1}
{"reaction": "FC(F)(F)N1C=CCC1 + hydrogen bromide, Br = FC(F)(F)N1CCCC1Br", "type": "addition of hydrogen bromide to the C=C bond", "delta_h_kcal_per_mol": -16.4}
{"reaction": "FC(F)(F)N1C=CCC1 + hydrogen chloride, Cl = FC(F)(F)N1CCC(Cl)C1", "type": "addition of hydrogen chloride to the C=C bond", "delta_h_kcal_per_mol": -10.9}
{"reaction": "FC(F)(F)N1C=CCC1 + hydrogen, [H][H] = FC(F)(F)N1CCCC1", "type": "hydrogenation of the C=C bond", "delta_h_kcal_per_mol": -25.9}
{"reaction": "FC(F)(F)N1C=CCC1 + hydrogen bromide, Br = FC(F)(F)N1CCC(Br)C1", "type": "addition of hydrogen bromide to the C=C bond", "delta_h_kcal_per_mol": -12.7}
{"reaction": "FC(F)N1C=CCC1 + hydrogen bromide, Br = FC(F)N1CCCC1Br", "type": "addition of hydrogen bromide to the C=C bond", "delta_h_kcal_per_mol": -17.7}
{"reaction": "FC(F)N1C=CCC1 + chlorine, ClCl = FC(F)N1C=CC(Cl)C1 + hydrogen chloride, Cl", "type": "chlorination of a saturated carbon", "delta_h_kcal_per_mol": -30.6}
{"reaction": "FC(F)N1C=CCC1 + chlorine, ClCl = FC(F)(Cl)N1C=CCC1 + hydrogen chloride, Cl", "type": "chlorination of a saturated carbon", "delta_h_kcal_per_mol": -29.9}
{"reaction": "FC(F)N1C=CCC1 + hydrogen chloride, Cl = FC(F)N1CCC(Cl)C1", "type": "addition of hydrogen chloride to the C=C bond", "delta_h_kcal_per_mol": -10.8}